**Computed reaction enthalpies from bond strengths (gas phase, 298.15 K, bond dissociation enthalpies in kcal/mol, ±0.4 kcal/mol)**

CC(=O)CN[N+](=O)[O-] + Br -> CC(=O)CBr + N[N+](=O)[O-]: ΔH 3.8 kcal/mol
  broken: C-N in CC(=O)CN[N+](=O)[O-] 85.1, Br-H in Br 87.2
  formed: C-Br in CC(=O)CBr 62.5, N-H in N[N+](=O)[O-] 106.0

C=CC(C)C + [H][H] -> CCC + C=C: ΔH -6.1 kcal/mol
  broken: C-C in C=CC(C)C 98.7, H-H in [H][H] 104.1
  formed: C-H in CCC 98.4, C-H in C=C 110.5